**Computed tautomers (gas phase, 298.15 K, ±0.013 eV)**

tautomer A: tautomer B | ΔH (A to B) (eV) | ΔG (A to B) (eV) | B at equilibrium (%)
CC(=O)CCCl: CC(O)=CCCl | 0.415 | 0.458 | <1
CC(=O)CCCl: C=C(O)CCCl | 0.504 | 0.550 | <1